Enthalpies of homolysis, computed (isolated molecules, 298.15 K, machine-learned potential, ±2 kJ/mol)

CC(=O)NC(O)(O)C[Si](C)(C)C

bond  radicals formed                       enthalpy of homolysis (kJ/mol)
C-C   [CH3] + C[Si](C)(C)CC(O)(O)N[C]=O     379.6
C-N   C[C]=O + C[Si](C)(C)CC([NH])(O)O      415.0
C-N   CC([NH])=O + C[Si](C)(C)C[C](O)O      420.0
C-O   CC(=O)N[C](O)C[Si](C)(C)C + [OH]      406.0
C-C   CC(=O)N[C](O)O + [CH2][Si](C)(C)C     357.4
C-Si  [CH2]C(O)(O)NC(C)=O + C[Si](C)C       393.0
C-Si  CC(=O)NC(O)(O)C[Si](C)C + [CH3]       387.5
C-H   [CH2]C(=O)NC(O)(O)C[Si](C)(C)C + [H]  412.0
N-H   CC(=O)[N]C(O)(O)C[Si](C)(C)C + [H]    466.4
O-H   CC(=O)NC([O])(O)C[Si](C)(C)C + [H]    459.5
C-H   CC(=O)NC(O)(O)[CH][Si](C)(C)C + [H]   419.7
C-H   [CH2][Si](C)(C)CC(O)(O)NC(C)=O + [H]  424.8

COc1ncc(Br)cn1

bond  radicals formed           enthalpy of homolysis (kJ/mol)
C-O   [CH3] + [O]c1ncc(Br)cn1   328.1
C-O   C[O] + Brc1cn[c]nc1       451.6
C-Br  COc1nc[c]cn1 + [Br]       347.8
C-H   [CH2]Oc1ncc(Br)cn1 + [H]  414.3
C-H   COc1n[c]c(Br)cn1 + [H]    450.4

C=CC(OC=N)C(N)=O

bond  radicals formed            enthalpy of homolysis (kJ/mol)
C-C   [CH]=C + N=CO[CH]C(N)=O    387.2
C-O   C=C[CH]C(N)=O + N=C[O]     262.6
C-O   C=CC([O])C(N)=O + [CH]=N   401.1
C-C   C=C[CH]OC=N + N[C]=O       292.6
C-N   C=CC([C]=O)OC=N + [NH2]    417.9
C-H   [CH]=CC(OC=N)C(N)=O + [H]  468.7
C-H   C=[C]C(OC=N)C(N)=O + [H]   464.2
C-H   C=C[C](OC=N)C(N)=O + [H]   343.2
C-H   C=CC(O[C]=N)C(N)=O + [H]   423.1
N-H   C=CC(OC=[N])C(N)=O + [H]   417.0
N-H   C=CC(OC=N)C([NH])=O + [H]  472.2